## Computed enthalpies of isomers (isolated molecules, 298.15 K)

### C12H22OSi (±0.6 kcal/mol)

isomer: relative enthalpy (kcal/mol)
C[Si](C)(C)[C@@H]1CC[C@@H](C2CCC2)C1=O: 0.0
C=C/C=C(\C(=O)C(C)(C)C)[Si](C)(C)C: 7.7
C=CO[C@@H](/C=C/[Si](C)(C)C)C1CCC1: 38.7
C=C[C@@H](O/C=C\[Si](C)(C)C)C1CCC1: 36.9
C=C/C=C(\C(=O)[Si](C)(C)C)C(C)(C)C: 16.3

### C8H10O5 (±0.2 kcal/mol)

COC(=O)/C=C\[C@@H](C=O)CC(=O)O: 0.7
COC(=O)/C=C/[C@@H](C=O)CC(=O)O: 0.0

### C8H17NO2Si (±0.2 kcal/mol)

COC[C@@H]1NC(=O)[C@H]1[Si](C)(C)C: 0.0
COC[C@@H]1NC(=O)[C@@H]1[Si](C)(C)C: 1.8

### C9H10O5S (±0.2 kcal/mol)

CS(=O)(=O)COC(=O)/C=C/c1ccco1: 0.0
CS(=O)(=O)COC(=O)/C=C\c1ccco1: 3.3